Vibrations (computed, isolated molecules, harmonic):

c1coc(N2C[C@@H]2C2CC2)c1, C9H11NO

Harmonic vibrations (cm^-1): 34, 62, 96, 136, 230, 258, 336, 394, 452, 483, 610, 675, 689, 733, 763, 807, 821, 830, 866, 876, 890, 900, 933, 945, 988, 999, 1025, 1053, 1075, 1086, 1105, 1125, 1130, 1151, 1184, 1202, 1222, 1227, 1243, 1251, 1305, 1342, 1414, 1473, 1475, 1508, 1529, 1555, 1656, 3129, 3137, 3144, 3149, 3176, 3228, 3231, 3244, 3260, 3278, 3293
Zero-point energy: 115.0 kcal/mol
Entropy at 298.15 K (vibrations below 60 cm^-1 counted as 60): 408.8 J/(mol K)
Rotational constants (GHz): 2.869, 0.591, 0.572

CS(=O)(=O)/C=C(\O)Cc1cccs1, C8H10O3S2

Harmonic vibrations (cm^-1): 30, 35, 58, 74, 108, 191, 222, 253, 287, 297, 314, 372, 389, 448, 498, 516, 570, 576, 610, 637, 711, 724, 735, 765, 785, 819, 843, 850, 872, 918, 940, 956, 979, 988, 1062, 1098, 1143, 1155, 1164, 1225, 1290, 1306, 1335, 1356, 1392, 1400, 1458, 1462, 1464, 1476, 1484, 1585, 1676, 3048, 3060, 3092, 3166, 3177, 3209, 3225, 3226, 3256, 3467
Zero-point energy: 108.4 kcal/mol
Entropy at 298.15 K (vibrations below 60 cm^-1 counted as 60): 477.8 J/(mol K)
Rotational constants (GHz): 1.174, 0.345, 0.317

C=CC[C@@H]1NC(=O)[C@@H]1c1ccc(Cl)cc1, C12H12ClNO

Harmonic vibrations (cm^-1): 30, 37, 52, 79, 86, 117, 134, 210, 230, 307, 325, 359, 394, 414, 429, 429, 472, 518, 541, 635, 641, 646, 721, 740, 782, 812, 843, 856, 886, 935, 945, 951, 968, 988, 997, 1005, 1025, 1037, 1096, 1121, 1123, 1132, 1180, 1200, 1203, 1224, 1251, 1274, 1305, 1320, 1330, 1334, 1346, 1388, 1411, 1436, 1458, 1480, 1534, 1617, 1647, 1693, 1846, 3034, 3050, 3082, 3091, 3139, 3147, 3171, 3196, 3211, 3213, 3238, 3621
Zero-point energy: 134.0 kcal/mol
Entropy at 298.15 K (vibrations below 60 cm^-1 counted as 60): 500.1 J/(mol K)
Rotational constants (GHz): 0.881, 0.287, 0.249